# Geometry, calculated (isolated molecules, Å, at the energy minimum)

25
C9H11F3O2
C 2.07 0.45 -0.60
H -1.46 3.13 -1.36
O 2.19 0.56 -1.80
C -1.17 -2.55 1.35
H 3.89 -0.63 -0.36
H 1.35 1.95 0.71
H -2.73 0.25 0.02
C 3.02 -0.37 0.23
C -0.20 1.57 -0.71
F -1.47 -3.23 2.46
F 0.10 -2.12 1.48
H 0.57 0.40 0.91
H -0.18 0.21 -2.37
H -0.13 3.61 -0.17
C -2.13 -1.44 1.14
C -0.62 2.83 -0.74
O -1.08 -0.68 -0.81
H 2.51 -1.27 0.56
H 3.32 0.18 1.13
C -2.03 -0.57 0.13
C -0.85 0.52 -1.57
H -2.94 -1.35 1.85
H -1.79 0.88 -1.99
C 0.93 1.11 0.16
F -1.16 -3.43 0.34

Structure: C=C(CO/C=C\C(F)(F)F)CC(C)=O

24
C8H10F3NO2
H -1.36 -0.92 -0.58
C -0.57 0.47 1.95
H -2.72 -0.77 -2.37
H -0.04 -2.60 1.13
N -0.50 -0.97 -1.10
H 2.69 -1.34 -0.02
H -2.05 0.80 -2.86
O -0.80 -0.82 1.63
H 1.18 -1.46 1.73
H -1.99 -0.57 -3.98
C -1.92 -0.28 -2.93
C 0.30 -1.57 1.09
C 0.55 1.16 1.77
H 1.44 0.77 1.30
F -0.50 3.02 2.77
C 0.63 2.58 2.20
F 1.62 2.77 3.08
C -0.55 -0.64 -2.43
H -1.45 0.91 2.40
O 0.44 -0.61 -3.14
F 0.89 3.39 1.16
C 0.64 -1.19 -0.32
H 2.17 -0.98 -1.77
C 1.91 -1.16 -0.74

Structure: C=C(CO/C=C/C(F)(F)F)NC(C)=O

24
C8H10F3NO2
C 2.11 -0.19 0.06
C 0.96 1.46 -1.13
C 2.25 -0.95 1.14
H 1.72 1.44 -1.91
H 2.49 -0.50 -0.91
N -1.08 0.38 -0.47
C -0.22 0.62 -1.54
F 0.37 -0.30 2.41
H 0.38 0.48 -3.52
F 2.28 0.50 3.01
H -0.71 0.59 0.44
F 1.83 -1.58 3.34
H -3.45 -1.40 0.87
H -1.25 -0.33 -3.13
O 1.51 1.01 0.11
C -2.95 -0.44 0.84
H -3.70 0.34 0.95
H 2.79 -1.88 1.09
C -0.38 0.22 -2.81
H 0.66 2.49 -0.94
C 1.69 -0.58 2.47
C -2.28 -0.29 -0.50
H -2.25 -0.37 1.67
O -2.79 -0.70 -1.53

Structure: C=C(CO/C=C\C(F)(F)F)NC(C)=O

25
C8H12F3OP
O 0.06 1.24 -1.78
C -1.19 3.13 1.18
H 0.02 -0.69 -2.28
H 0.91 -3.33 -1.73
C 0.26 -3.20 -0.87
H 2.32 1.21 -0.77
C -0.73 1.99 0.35
H -0.70 -2.80 -1.20
C -0.34 2.18 -0.91
P 1.10 -2.14 0.39
H -1.24 -1.52 1.00
C 1.16 -0.54 -0.48
F -2.46 2.98 1.59
H -0.33 3.16 -1.36
H -0.57 -2.80 2.02
F -0.45 3.26 2.30
H -0.95 -0.30 -0.87
H -0.06 -1.13 2.28
C 2.23 0.23 -0.31
H -0.73 1.04 0.85
C -0.34 -1.86 1.51
H 3.06 -0.11 0.31
H 0.09 -4.18 -0.43
C 0.01 -0.12 -1.36
F -1.13 4.31 0.54

Structure: C=C(CO/C=C/C(F)(F)F)P(C)C